Effects of one substituent, calculated (isolated molecules, 298.15 K, machine-learned potential, ±2 kJ/mol)

Deprotonation enthalpy:

substituent	molecule	product	deprotonation enthalpy (kJ/mol)
methylsulfonyl	CS(=O)(=O)CC(=O)NCC=O	CS(=O)(=O)CC(=O)N[CH-]C=O	1439
mercapto	O=CCNC(=O)CS	O=C[CH-]NC(=O)CS	1449
silyl	O=CCNC(=O)C[SiH3]	O=C[CH-]NC(=O)C[SiH3]	1456
methoxy	COCC(=O)NCC=O	COCC(=O)N[CH-]C=O	1465
methyl	CCC(=O)NCC=O	CCC(=O)N[CH-]C=O	1467

Oxidation of the sulfur atom with hydrogen peroxide with OO:

substituent	molecule	product	reaction enthalpy (kJ/mol)
H	CSC(=O)CC(=O)O	CS(=O)C(=O)CC(=O)O + O	-182
2-furyl	O=C(O)CC(=O)SCc1ccco1	O=C(O)CC(=O)S(=O)Cc1ccco1 + O	-180
trimethylsilyl	C[Si](C)(C)CSC(=O)CC(=O)O	C[Si](C)(C)CS(=O)C(=O)CC(=O)O + O	-180
carboxymethyl	O=C(O)CCSC(=O)CC(=O)O	O=C(O)CCS(=O)C(=O)CC(=O)O + O	-179
chloro	O=C(O)CC(=O)SCCl	O=C(O)CC(=O)S(=O)CCl + O	-176

Proton affinity:

substituent	molecule	product	proton affinity (kJ/mol)
4-cyanophenyl	N#Cc1ccc(CPc2ccc(N)cc2)cc1	N#Cc1ccc(C[PH2+]c2ccc(N)cc2)cc1	929
ethynyl	C#CCPc1ccc(N)cc1	C#CC[PH2+]c1ccc(N)cc1	937
acetyl	CC(=O)CPc1ccc(N)cc1	CC(=O)C[PH2+]c1ccc(N)cc1	948
H	CPc1ccc(N)cc1	C[PH2+]c1ccc(N)cc1	951
isopropenyl	C=C(C)CPc1ccc(N)cc1	C=C(C)C[PH2+]c1ccc(N)cc1	956